## Calculated enthalpies of isomers (isolated molecules, 298.15 K)

### C12H15N7O (±0.3 kcal/mol)

isomer,relative enthalpy (kcal/mol)
C(=N/c1cocc1/N=C\[C@@H]1CCCCN1)/c1nn[nH]n1,4.2
C(=N/c1cocc1/N=C/c1nn[nH]n1)/[C@@H]1CCCCN1,2.2
C(=N/c1cocc1/N=C/[C@@H]1CCCCN1)/c1nn[nH]n1,1.1
C(=N\c1cocc1/N=C/[C@@H]1CCCCN1)/c1nn[nH]n1,0.0

### C11H16BNO4 (±0.7 kcal/mol)

isomer,relative enthalpy (kcal/mol)
OB(O)[C@@H]1C[C@H](O)C[C@@H]1COc1ccccn1,21.7
COc1ccc(CN(C)C(=O)CB(O)O)cc1,16.1
COC(=O)[C@@H]1Cc2cc[nH]c2C[C@]1(C)B(O)O,6.5
C[C@@H](CB(O)O)OC(=O)Cc1ccc(N)cc1,0.0

### C8H9FO (±0.5 kcal/mol)

isomer,relative enthalpy (kcal/mol)
C#C[C@@H](C=C)OC/C=C/F,86.5
C#C[C@@H](C=C)O/C=C/CF,83.3
C#CC[C@@H](/C=C\F)OC=C,79.0
C=CO[C@@H](C#CC)/C=C\F,78.7
C#C/C=C\[C@@H](CF)OC=C,76.9
F/C=C/C=C/C=C/[C@@H]1CO1,63.4
CC#C[C@@H](C=O)/C=C/CF,61.1
CC#C/C=C\[C@@H](C=O)CF,56.6
O=C/C=C/C=C/C=C/CF,38.2
F[C@@H]1CC[C@H]1c1ccco1,29.7
CC(=O)[C@H]1C=C[C@H](F)C=C1,21.6
C[C@@H](O)c1ccc(F)cc1,0.0

### C6H10N2O4 (±0.2 kcal/mol)

isomer,relative enthalpy (kcal/mol)
N[C@@H](C(=O)NCC(=O)O)[C@H]1CO1,0.9
N[C@@H](C(=O)NCC(=O)O)[C@@H]1CO1,0.0

### C10H13NO2 (±0.6 kcal/mol)

isomer,relative enthalpy (kcal/mol)
O=C(Cc1cnoc1)C1CCCC1,56.2
CC(=O)c1ccc(C)c(CNO)c1,51.9
Nc1ccc([C@@H](CO)CC=O)cc1,26.2
NCc1cccc(C(=O)CCO)c1,23.1
CC[C@@H](C(=O)O)c1ccc(N)cc1,0.0

### C10H19NO (±0.2 kcal/mol)

isomer,relative enthalpy (kcal/mol)
CC(=O)[C@@H]1CCC[C@@H](C(C)C)N1,0.9
CC(=O)[C@@H]1CCC[C@H](C(C)C)N1,0.0

### C6H7NO3 (±0.5 kcal/mol)

isomer,relative enthalpy (kcal/mol)
O=C=C(C[N+](=O)[O-])C1CC1,95.7
O=[N+]([O-])/C=C/C=C/C=C/O,87.2
C#CCC(=O)O/N=C/OC,78.5
CC(=O)/C=C/C=C/[N+](=O)[O-],78.1
O=[N+]([O-])CCc1ccco1,67.7
O=N[C@@H](CO)c1ccco1,67.3
C#CCOC(=O)NCC=O,34.0
C=CCOC(=O)[C@@H](O)C#N,19.6
CCc1cc(C(=O)O)no1,12.0
C=C(C)C(=O)C(=O)C(N)=O,4.9
COC(=O)c1cocc1N,4.1
N#CC[C@@H](O)/C=C/C(=O)O,0.0

### C14H18F2O3S2 (±0.3 kcal/mol)

isomer,relative enthalpy (kcal/mol)
CS(=O)(=O)[C@@H]1OCCC[C@@H]1[C@H](S)c1cccc(C(F)F)c1,3.4
CS(=O)(=O)[C@@H]1OCCC[C@@H]1[C@@H](S)c1cccc(C(F)F)c1,0.6
CS(=O)(=O)[C@@H]1OCCC[C@H]1[C@@H](S)c1cccc(C(F)F)c1,0.1
CS(=O)(=O)[C@@H]1OCCC[C@H]1[C@H](S)c1cccc(C(F)F)c1,0.0